## Conformers, computed (gas phase, atoms numbered as in the SMILES, hydrogens last, ±0.4 kJ/mol)

### CC(F)(F)c1nc(CN)c(F)cc1F

conformer: shape | relative energy (kJ/mol)
1: C1-C2-C5-N6 0°; N6-C7-C8-N9 0°; C7-C8-N9-H20 -57° | 0.00
2: C1-C2-C5-N6 3°; N6-C7-C8-N9 -36°; C7-C8-N9-H20 52° | 2.01
3: C1-C2-C5-N6 0°; N6-C7-C8-N9 114°; C7-C8-N9-H20 75° | 4.93
4: C1-C2-C5-N6 106°; N6-C7-C8-N9 2°; C7-C8-N9-H20 -55° | 5.20

### CC[C@H](O)[C@@H](O)CC(N)=O

1: C1-C2-C3-O4 -59°; C2-C3-O4-H17 -75°; C2-C3-C5-O6 68°; C3-C5-O6-H19 171°; C3-C5-C7-C8 -178°; hydrogen bond O4-H···O6 2.21 Å; hydrogen bond O6-H···O10 1.89 Å | 0.00
2: C1-C2-C3-O4 -60°; C2-C3-O4-H17 164°; C2-C3-C5-O6 75°; C3-C5-O6-H19 28°; C3-C5-C7-C8 -64°; hydrogen bond O4-H···O10 1.88 Å; hydrogen bond O6-H···O4 2.06 Å | 1.55
3: C1-C2-C3-O4 -57°; C2-C3-O4-H17 -164°; C2-C3-C5-O6 170°; C3-C5-O6-H19 82°; C3-C5-C7-C8 -61°; hydrogen bond O4-H···O6 2.13 Å; hydrogen bond O6-H···O10 1.92 Å | 3.20
4: C1-C2-C3-O4 -57°; C2-C3-O4-H17 -46°; C2-C3-C5-O6 177°; C3-C5-O6-H19 -39°; C3-C5-C7-C8 -49°; hydrogen bond O6-H···O4 2.14 Å; hydrogen bond N9-H···O6 2.16 Å | 6.74
5: C1-C2-C3-O4 63°; C2-C3-O4-H17 67°; C2-C3-C5-O6 -180°; C3-C5-O6-H19 -45°; C3-C5-C7-C8 -50°; hydrogen bond O6-H···O4 2.17 Å; hydrogen bond N9-H···O6 2.15 Å | 7.34

### C[Si](C)(C)/C=C\C(=O)OCBr

1: C1-Si2-C5-C6 180°; C5-C6-C7-O8 1°; C6-C7-O9-C10 178°; C7-O9-C10-Br11 -84° | 0.00
2: C1-Si2-C5-C6 -63°; C5-C6-C7-O8 176°; C6-C7-O9-C10 177°; C7-O9-C10-Br11 -85° | 7.02
3: C1-Si2-C5-C6 -180°; C5-C6-C7-O8 -1°; C6-C7-O9-C10 -179°; C7-O9-C10-Br11 177° | 8.86

### O=C(c1ccccc1)C1CCOCC1

1: O1-C2-C3-C4 -8°; O1-C2-C9-C10 105°; C2 on C9 equatorial | 0.00
2: O1-C2-C3-C4 -12°; O1-C2-C9-C10 -11°; C2 on C9 axial | 3.74
3: O1-C2-C3-C4 -12°; O1-C2-C9-C10 -107°; C2 on C9 equatorial | 12.95

### N[C@H](CO)C[N+](=O)[O-]

1: H9-N1-C2-C3 -160°; N1-C2-C3-O4 57°; C2-C3-O4-H14 -43°; N1-C2-C5-N6 -55°; C2-C5-N6-O7 -69°; hydrogen bond O4-H···N1 2.24 Å | 0.00
2: H9-N1-C2-C3 -161°; N1-C2-C3-O4 58°; C2-C3-O4-H14 -45°; N1-C2-C5-N6 68°; C2-C5-N6-O7 -75°; hydrogen bond O4-H···N1 2.26 Å | 1.88
3: H9-N1-C2-C3 63°; N1-C2-C3-O4 -65°; C2-C3-O4-H14 165°; N1-C2-C5-N6 -59°; C2-C5-N6-O7 109° | 3.78
4: H9-N1-C2-C3 43°; N1-C2-C3-O4 -55°; C2-C3-O4-H14 -161°; N1-C2-C5-N6 -177°; C2-C5-N6-O7 -117° | 5.61
5: H9-N1-C2-C3 -164°; N1-C2-C3-O4 62°; C2-C3-O4-H14 180°; N1-C2-C5-N6 -175°; C2-C5-N6-O7 -100° | 7.15

16
N[C@H](CO)C[N+](=O)[O-] conformer 1, 0.00 kJ/mol
N -0.901 -0.967 -0.595
C -0.004 -0.266 0.313
C -0.849 0.377 1.404
O -1.625 -0.591 2.063
C 0.868 0.797 -0.349
N 1.623 0.177 -1.472
O 2.495 -0.625 -1.175
O 1.289 0.469 -2.610
H -0.412 -1.663 -1.141
H -1.345 -0.328 -1.244
H 0.644 -1.011 0.773
H -1.484 1.153 0.955
H -0.214 0.853 2.151
H -1.968 -1.161 1.365
H 1.607 1.190 0.344
H 0.274 1.596 -0.785

16
N[C@H](CO)C[N+](=O)[O-] conformer 2, 1.88 kJ/mol
N -0.126 -1.232 -1.023
C 0.400 0.033 -0.532
C 1.178 -0.249 0.748
O 2.208 -1.172 0.494
C -0.626 1.156 -0.347
N -1.559 0.827 0.768
O -2.412 -0.024 0.544
O -1.391 1.386 1.839
H -0.373 -1.173 -2.001
H -0.965 -1.490 -0.517
H 1.114 0.401 -1.271
H 0.494 -0.624 1.519
H 1.638 0.663 1.127
H 1.805 -1.864 -0.042
H -0.145 2.089 -0.071
H -1.241 1.274 -1.234

16
N[C@H](CO)C[N+](=O)[O-] conformer 3, 3.78 kJ/mol
N -0.995 1.093 0.587
C 0.256 0.423 0.289
C 0.844 1.009 -0.978
O -0.042 0.694 -2.045
C 0.142 -1.096 0.124
N -0.399 -1.676 1.382
O -1.540 -2.113 1.367
O 0.325 -1.634 2.367
H -1.666 0.921 -0.150
H -1.396 0.765 1.455
H 0.952 0.619 1.106
H 0.931 2.087 -0.846
H 1.836 0.586 -1.162
H 0.180 1.238 -2.801
H -0.546 -1.362 -0.670
H 1.118 -1.552 -0.025

16
N[C@H](CO)C[N+](=O)[O-] conformer 4, 5.61 kJ/mol
N -0.305 1.432 1.270
C 0.314 0.317 0.567
C 0.673 0.630 -0.878
O -0.514 1.085 -1.515
C -0.668 -0.846 0.656
N -0.085 -2.059 0.014
O -0.646 -2.519 -0.968
O 0.945 -2.500 0.505
H -0.983 1.876 0.662
H 0.388 2.130 1.500
H 1.223 0.031 1.095
H 1.070 -0.258 -1.377
H 1.442 1.407 -0.895
H -0.411 1.002 -2.462
H -1.592 -0.631 0.131
H -0.850 -1.097 1.695

### O=C(O)/C(=N/[C@H]1CCOC1)C1CCCC1

1: O1-C2-O3-H16 180°; O1-C2-C4-N5 -179°; C4-N5-C6-C7 166°; C2-C4-C11-C12 -65°; hydrogen bond O3-H···N5 1.92 Å | 0.00
2: O1-C2-O3-H16 -180°; O1-C2-C4-N5 179°; C4-N5-C6-C7 83°; C2-C4-C11-C12 -55°; hydrogen bond O3-H···N5 1.92 Å | 1.16
3: O1-C2-O3-H16 -180°; O1-C2-C4-N5 179°; C4-N5-C6-C7 160°; C2-C4-C11-C12 65°; hydrogen bond O3-H···N5 1.92 Å | 2.99
4: O1-C2-O3-H16 -179°; O1-C2-C4-N5 178°; C4-N5-C6-C7 -66°; C2-C4-C11-C12 -62°; hydrogen bond O3-H···N5 1.90 Å | 8.46